Effects of one substituent, calculated (gas phase, 298.15 K, ±3 kJ/mol)

**Bond dissociation enthalpy**

substituent	molecule	product	bond dissociation enthalpy (kJ/mol)
isopropyl	CC(C)CNC(=O)c1ccccc1	CC(C)CNC(=O)c1[c]cccc1 + [H]	462.5
dimethylamino	CN(C)CNC(=O)c1ccccc1	CN(C)CNC(=O)c1[c]cccc1 + [H]	462.5
chloro	O=C(NCCl)c1ccccc1	O=C(NCCl)c1[c]cccc1 + [H]	462.5
methoxy	COCNC(=O)c1ccccc1	COCNC(=O)c1[c]cccc1 + [H]	462.5
cyano	N#CCNC(=O)c1ccccc1	N#CCNC(=O)c1[c]cccc1 + [H]	463.4
ethynyl	C#CCNC(=O)c1ccccc1	C#CCNC(=O)c1[c]cccc1 + [H]	463.9
benzyl	O=C(NCCc1ccccc1)c1ccccc1	O=C(NCCc1ccccc1)c1[c]cccc1 + [H]	463.9
methylsulfonyl	CS(=O)(=O)CNC(=O)c1ccccc1	CS(=O)(=O)CNC(=O)c1[c]cccc1 + [H]	464.4
formyl	O=CCNC(=O)c1ccccc1	O=CCNC(=O)c1[c]cccc1 + [H]	464.6
methoxycarbonyl	COC(=O)CNC(=O)c1ccccc1	COC(=O)CNC(=O)c1[c]cccc1 + [H]	464.9
hydroxy	O=C(NCO)c1ccccc1	O=C(NCO)c1[c]cccc1 + [H]	465.1
acetamido	CC(=O)NCNC(=O)c1ccccc1	CC(=O)NCNC(=O)c1[c]cccc1 + [H]	465.7

**Proton affinity**

substituent	molecule	product	proton affinity (kJ/mol)
trifluoromethoxy	OCCPOC(F)(F)F	OCC[PH2+]OC(F)(F)F	859.0
H	OCCP	OCC[PH3+]	878.7
4-cyanophenyl	N#Cc1ccc(PCCO)cc1	N#Cc1ccc([PH2+]CCO)cc1	904.6
propargyl	C#CCPCCO	C#CC[PH2+]CCO	914.1
isopropenyl	C=C(C)PCCO	C=C(C)[PH2+]CCO	929.4
2-hydroxyethyl	OCCPCCO	OCC[PH2+]CCO	942.8
cyclobutyl	OCCPC1CCC1	OCC[PH2+]C1CCC1	947.6

substituent	molecule	product	proton affinity (kJ/mol)
nitro	O=[N+]([O-])c1cccnc1Cc1ccccc1	O=[N+]([O-])c1ccc[nH+]c1Cc1ccccc1	920.9
cyano	N#Cc1cccnc1Cc1ccccc1	N#Cc1ccc[nH+]c1Cc1ccccc1	922.0
trifluoromethyl	FC(F)(F)c1cccnc1Cc1ccccc1	FC(F)(F)c1ccc[nH+]c1Cc1ccccc1	941.1
formyl	O=Cc1cccnc1Cc1ccccc1	O=Cc1ccc[nH+]c1Cc1ccccc1	949.4
chloro	Clc1cccnc1Cc1ccccc1	Clc1ccc[nH+]c1Cc1ccccc1	952.3
bromo	Brc1cccnc1Cc1ccccc1	Brc1ccc[nH+]c1Cc1ccccc1	953.9
carbamoyl	NC(=O)c1cccnc1Cc1ccccc1	NC(=O)c1ccc[nH+]c1Cc1ccccc1	959.2
H	2-benzylpyridine (c1ccc(Cc2ccccn2)cc1)	c1ccc(Cc2cccc[nH+]2)cc1	970.3
methylthio	CSc1cccnc1Cc1ccccc1	CSc1ccc[nH+]c1Cc1ccccc1	981.0
isopropyl	CC(C)c1cccnc1Cc1ccccc1	CC(C)c1ccc[nH+]c1Cc1ccccc1	983.0
cyclopropyl	c1ccc(Cc2ncccc2C2CC2)cc1	c1ccc(Cc2[nH+]cccc2C2CC2)cc1	983.6
methoxy	COc1cccnc1Cc1ccccc1	COc1ccc[nH+]c1Cc1ccccc1	984.2